Effects of one substituent (computed, gas phase, 298.15 K, machine-learned potential, ±0.5 kcal/mol):

Bond dissociation enthalpy:

substituent: molecule, product, bond dissociation enthalpy (kcal/mol)
H: CC(O)c1ccncc1, CC([O])c1ccncc1 + [H], 106.6
amino: NCC(O)c1ccncc1, NCC([O])c1ccncc1 + [H], 106.9
methoxymethyl: COCCC(O)c1ccncc1, COCCC([O])c1ccncc1 + [H], 107.4
acetoxy: CC(=O)OCC(O)c1ccncc1, CC(=O)OCC([O])c1ccncc1 + [H], 107.6
carboxy: O=C(O)CC(O)c1ccncc1, [O]C(CC(=O)O)c1ccncc1 + [H], 109.7

cyclobutyl: CCC(C)OC(=O)CC1CCC1, C[CH]C(C)OC(=O)CC1CCC1 + [H], 99.8
isopropyl: CCC(C)OC(=O)CC(C)C, C[CH]C(C)OC(=O)CC(C)C + [H], 99.8
chloro: CCC(C)OC(=O)CCl, C[CH]C(C)OC(=O)CCl + [H], 99.8
H: CCC(C)OC(C)=O, C[CH]C(C)OC(C)=O + [H], 99.9
allyl: C=CCCC(=O)OC(C)CC, C=CCCC(=O)OC(C)[CH]C + [H], 99.9

Proton affinity:

substituent: molecule, product, proton affinity (kcal/mol)
bromo: OCCOc1cccc(Br)c1, OCC[OH+]c1cccc(Br)c1, 193.2
vinyl: C=Cc1cccc(OCCO)c1, C=Cc1cccc([OH+]CCO)c1, 197.4
methyl: Cc1cccc(OCCO)c1, Cc1cccc([OH+]CCO)c1, 198.5
aminomethyl: NCc1cccc(OCCO)c1, NCc1cccc([OH+]CCO)c1, 200.4
benzyl: OCCOc1cccc(Cc2ccccc2)c1, OCC[OH+]c1cccc(Cc2ccccc2)c1, 200.5